# Computed vibrations of C=C(C)[C@H](CN)C(=O)O, C6H11NO2 (isolated molecules, harmonic)

Vibrational wavenumbers, cm⁻¹: 39, 85, 148, 182, 186, 258, 286, 337, 351, 408, 447, 481, 590, 691, 722, 754, 846, 864, 909, 933, 958, 976, 989, 1031, 1043, 1068, 1111, 1175, 1247, 1271, 1300, 1347, 1372, 1417, 1419, 1460, 1489, 1497, 1504, 1523, 1645, 1700, 1828, 3028, 3033, 3072, 3090, 3094, 3131, 3147, 3237, 3307, 3510, 3602
Zero-point energy: 107.4 kcal/mol
Entropy at 298.15 K (vibrations below 60 cm^-1 counted as 60): 400.9 J/(mol K)
Rotational constants (GHz): 1.974, 1.445, 1.128